Conformers, computed (gas phase, atoms numbered as in the SMILES, hydrogens last, ±0.1 kcal/mol)

CS/C=N\OC(C)=O

conformer,shape,ΔE (kcal/mol)
1,C1-S2-C3-N4 180°; C3-N4-O5-C6 180°; N4-O5-C6-C7 -180°,0.00
2,C1-S2-C3-N4 180°; C3-N4-O5-C6 179°; N4-O5-C6-C7 0°,0.00

CSCC(=O)O/N=C/O

conformer,shape,ΔE (kcal/mol)
1,C1-S2-C3-C4 68°; S2-C3-C4-O5 -86°; C3-C4-O6-N7 -177°; C4-O6-N7-C8 165°; N7-C8-O9-H16 0°,0.00
2,C1-S2-C3-C4 -69°; S2-C3-C4-O5 85°; C3-C4-O6-N7 173°; C4-O6-N7-C8 169°; N7-C8-O9-H16 0°,0.07
3,C1-S2-C3-C4 68°; S2-C3-C4-O5 -98°; C3-C4-O6-N7 3°; C4-O6-N7-C8 -172°; N7-C8-O9-H16 -1°,0.80
4,C1-S2-C3-C4 -77°; S2-C3-C4-O5 -94°; C3-C4-O6-N7 -176°; C4-O6-N7-C8 -177°; N7-C8-O9-H16 0°,1.27
5,C1-S2-C3-C4 69°; S2-C3-C4-O5 -12°; C3-C4-O6-N7 177°; C4-O6-N7-C8 178°; N7-C8-O9-H16 0°,1.27